Conformers of CC[C@@H](CC[C@@H]1CCC[C@@](CN)(S(N)(=O)=O)S1)c1nnns1, computed (isolated molecules, atoms numbered as in the SMILES, hydrogens last, from a machine-learned potential, ±0.1 kcal/mol)

conformer: shape | energy above the lowest (kcal/mol)
- 1: C1-C2-C3-C4 -57°; C2-C3-C4-C5 -155°; C3-C4-C5-C6 -74°; C4-C5-C6-C7 -78°; C9-C10-C11-N12 175°; C5 on C6 equatorial; C11 on C10 equatorial; S13 on C10 axial | 0.00
- 2: C1-C2-C3-C4 177°; C2-C3-C4-C5 -175°; C3-C4-C5-C6 176°; C4-C5-C6-C7 -174°; C9-C10-C11-N12 58°; C5 on C6 equatorial; C11 on C10 equatorial; S13 on C10 axial | 0.13
- 3: C1-C2-C3-C4 179°; C2-C3-C4-C5 -65°; C3-C4-C5-C6 -171°; C4-C5-C6-C7 -61°; C9-C10-C11-N12 -166°; hydrogen bond N12-H···O16 2.24 Å | 0.19
- 4: C1-C2-C3-C4 73°; C2-C3-C4-C5 -144°; C3-C4-C5-C6 -58°; C4-C5-C6-C7 -62°; C9-C10-C11-N12 -165°; hydrogen bond N12-H···O16 2.23 Å | 0.56
- 5: C1-C2-C3-C4 -57°; C2-C3-C4-C5 -58°; C3-C4-C5-C6 -174°; C4-C5-C6-C7 -60°; C9-C10-C11-N12 -55° | 1.99